Geometry (calculated, gas phase, Å, at the energy minimum):

20
C9H10O
H 1.62 -1.17 1.24
C 1.30 -0.89 0.23
C -0.62 -2.13 -0.85
H 1.03 -3.91 -0.77
H -0.37 -0.08 2.21
O 1.48 -3.15 -0.38
C -1.17 1.74 1.40
C -0.36 2.37 -0.77
H -1.24 -1.26 -0.82
C -1.17 2.62 0.33
H -1.80 3.50 0.35
C -0.36 0.61 1.37
C 0.45 1.24 -0.80
H -0.35 3.05 -1.61
H -1.80 1.93 2.26
H 1.08 1.04 -1.65
H 2.22 -0.71 -0.34
C 0.63 -2.09 -0.38
H -1.02 -3.04 -1.27
C 0.45 0.34 0.27
SMILES: C=C(O)Cc1ccccc1

31
C13H16N2
C 1.07 0.24 -0.42
H -2.15 -0.99 -0.87
C -1.10 2.20 -1.37
C -1.14 -0.84 0.96
H -1.96 -1.27 1.53
H -1.11 2.25 -0.29
C 1.42 -1.28 3.62
C 1.06 -2.71 1.74
C 1.16 0.11 0.90
H -0.22 0.27 2.50
H 2.40 -0.94 3.26
H 1.90 0.66 -0.98
H -1.15 2.20 -5.16
N -1.57 3.28 -3.46
C -1.23 -0.70 -0.36
H 0.36 -2.96 0.94
H 0.15 -0.90 -1.95
H 1.20 -3.59 2.36
H -0.32 0.19 -3.96
C -1.13 2.18 -4.08
C -0.14 -0.14 -1.22
C 0.07 -0.48 1.76
H -1.91 4.17 -1.64
H 2.07 0.42 1.40
C -0.64 1.05 -2.01
C -1.55 3.27 -2.13
N 0.50 -1.64 2.56
H 2.02 -2.44 1.29
H 0.98 -0.49 4.23
H 1.59 -2.15 4.25
C -0.66 1.05 -3.40
SMILES: CN(C)[C@H]1C=C[C@H](c2ccncc2)C=C1

30
C12H16ClN
H 2.45 -2.49 1.87
H -2.03 -0.58 -2.00
H 0.49 0.81 3.77
C -1.07 1.43 -3.71
N 2.68 -0.69 3.81
C -0.22 1.51 -2.48
H 1.61 2.07 -1.59
H -2.50 -0.57 0.43
H 0.60 -2.66 0.27
C 0.51 0.05 3.00
C -1.21 -0.49 -1.28
C 0.57 -1.89 1.03
C 1.61 -1.80 1.94
H -0.58 1.92 -4.55
H 1.46 2.39 -3.40
C -0.52 -1.02 1.09
C -0.78 0.96 -1.20
C -1.62 -1.09 0.06
H -1.36 0.64 2.15
H -0.05 1.09 -0.40
H 2.44 -0.26 4.69
C -0.53 -0.05 2.09
H -1.26 0.39 -3.99
H -2.04 1.90 -3.54
H 3.20 -1.54 3.96
C 1.02 2.02 -2.49
H -0.35 -1.05 -1.68
C 1.60 -0.83 2.94
H -1.91 -2.13 -0.11
Cl -2.19 1.98 -0.68
SMILES: C=C(C)[C@@H](Cl)CCc1ccc(N)cc1

24
C10H11NO2
O -0.17 -2.61 3.73
C -0.73 -1.66 1.71
C -0.20 0.60 1.19
H 0.25 1.55 1.47
C 1.69 1.63 -1.44
C -0.80 1.60 -1.05
H -1.75 1.61 -1.58
H -1.85 -0.87 -1.36
H 2.42 -0.32 -1.77
C 0.34 1.46 -2.07
H 3.56 0.84 -0.88
C 2.61 0.66 -1.36
H 0.28 0.49 -2.56
C -1.34 -1.83 0.48
H -0.71 2.55 -0.52
C -0.80 0.47 -0.06
H 0.31 -0.37 3.06
H -1.78 -2.78 0.23
H 1.91 2.60 -1.01
O -1.21 -3.84 2.29
H 0.21 2.23 -2.84
C -1.37 -0.76 -0.40
N -0.70 -2.79 2.65
C -0.16 -0.46 2.09
SMILES: C=CCCc1ccc([N+](=O)[O-])cc1

25
C6H15NO3
H -2.25 -1.86 0.89
O 0.75 1.25 0.34
H 0.47 1.12 -1.71
C 0.67 0.48 -0.85
C 3.13 -1.70 -2.40
H -0.54 2.69 -0.35
H 3.95 -1.00 -2.55
N -3.00 -1.18 0.83
H -2.95 -0.74 2.87
H 2.99 -2.29 -3.31
H -0.72 -0.08 1.95
H -0.13 -0.26 -0.78
H 3.37 -2.37 -1.57
H -2.88 -0.70 -0.05
H -1.54 1.27 2.77
C -2.87 -0.21 1.92
H -0.15 2.66 1.41
H -3.71 0.48 1.86
C -1.59 0.59 1.91
H 2.22 -0.82 -0.12
C -0.38 2.06 0.53
C 2.00 -0.22 -1.01
O 1.92 -1.02 -2.16
O -1.56 1.34 0.70
H 2.80 0.53 -1.11
SMILES: COCCOCOCCN